Distorted molecules, calculated positions (Å) and forces (eV/Å, ±0.009). Atoms in the order of the SMILES, hydrogens last

**C#CC/C=C/C(=C)Oc1ccccc1**

Energy above the relaxed shape: 1.28 eV

Positions:
C1 5.06 -1.84 1.43
C2 4.50 -1.52 0.38
C3 3.86 -1.08 -0.83
C4 2.41 -0.66 -0.70
C5 1.71 -0.58 0.49
C6 0.31 -0.23 0.58
C7 -0.34 -0.26 1.80
O8 -0.19 0.29 -0.62
C9 -1.58 0.59 -0.52
C10 -1.87 1.92 -0.33
C11 -3.18 2.37 -0.46
C12 -4.18 1.47 -0.59
C13 -3.87 0.11 -0.76
C14 -2.51 -0.31 -0.75
H15 5.40 -2.22 2.30
H16 3.87 -1.86 -1.59
H17 4.40 -0.23 -1.30
H18 1.89 -0.23 -1.64
H19 2.21 -1.01 1.42
H20 -1.33 0.01 1.88
H21 0.21 -0.54 2.67
H22 -1.00 2.68 -0.22
H23 -3.43 3.52 -0.22
H24 -5.21 1.73 -0.61
H25 -4.66 -0.67 -0.92
H26 -2.26 -1.33 -0.91

Forces:
C1 -2.31 1.44 -4.44
C2 1.47 -0.68 2.67
C3 -0.72 0.72 -1.61
C4 -1.89 1.46 0.86
C5 2.13 -1.72 -0.72
C6 -0.36 0.81 1.29
C7 2.13 -0.14 -2.67
O8 -1.40 -0.87 1.61
C9 3.99 2.59 -0.20
C10 1.50 2.36 -0.26
C11 0.48 3.72 1.92
C12 -0.61 -2.57 -0.72
C13 0.00 -0.70 -0.09
C14 -3.81 -1.43 -0.31
H15 1.10 -0.92 2.36
H16 0.28 -0.08 0.17
H17 -0.10 -0.51 0.46
H18 1.03 -0.94 1.44
H19 -0.87 0.90 -1.39
H20 -1.86 0.51 0.26
H21 0.27 -0.31 0.30
H22 -1.59 -1.54 -0.10
H23 0.70 -2.77 -0.90
H24 -0.74 0.49 0.02
H25 0.92 1.14 0.23
H26 0.25 -0.95 -0.17

**CC(=O)C[C@@H](C=O)CNC(C)=O**

Energy above the relaxed shape: 0.58 eV

Positions:
C1 2.34 -1.22 -0.72
C2 1.33 -0.11 -0.78
O3 0.49 -0.05 -1.66
C4 1.41 0.95 0.29
C5 0.13 1.75 0.49
C6 -0.43 2.29 -0.81
O7 -1.61 2.39 -1.03
C8 -0.95 1.05 1.31
N9 -1.62 -0.03 0.61
C10 -1.12 -1.28 0.60
C11 -1.83 -2.37 -0.25
O12 -0.15 -1.61 1.27
H13 2.35 -1.78 -1.64
H14 2.06 -1.87 0.11
H15 3.34 -0.82 -0.51
H16 2.23 1.62 -0.02
H17 1.73 0.50 1.23
H18 0.41 2.65 1.05
H19 0.31 2.67 -1.54
H20 -0.52 0.64 2.21
H21 -1.71 1.78 1.59
H22 -2.28 0.23 -0.10
H23 -1.90 -3.21 0.19
H24 -2.81 -1.91 -0.61
H25 -1.21 -2.38 -1.20

Forces:
C1 0.01 0.00 -0.03
C2 -0.04 -0.02 -0.04
O3 0.03 0.00 0.03
C4 0.02 0.00 0.04
C5 0.00 0.03 0.01
C6 -0.03 0.00 0.00
O7 0.02 0.00 0.00
C8 0.08 -0.03 -0.04
N9 -0.13 -0.25 -0.26
C10 -0.24 -1.41 0.28
C11 0.38 8.55 -4.73
O12 0.18 0.24 0.06
H13 -0.01 0.01 0.00
H14 -0.01 -0.01 0.02
H15 0.00 0.00 0.00
H16 0.00 0.01 0.00
H17 -0.01 0.00 -0.02
H18 0.00 -0.01 0.00
H19 0.00 0.00 0.00
H20 0.00 0.00 -0.01
H21 -0.02 -0.01 -0.01
H22 -0.04 0.02 -0.01
H23 -0.43 -5.57 2.96
H24 0.87 -1.06 0.60
H25 -0.64 -0.48 1.17

**C#C[C@@H]1C=CCCC1**

Energy above the relaxed shape: 8.40 eV

Positions:
C1 1.16 -3.11 1.09
C2 0.60 -2.19 0.58
C3 -0.14 -1.12 0.00
C4 0.65 -0.37 -1.07
C5 0.92 0.96 -1.32
C6 0.03 1.78 -0.57
C7 -1.16 1.02 0.39
C8 -0.71 0.04 0.84
H9 1.55 -3.67 1.69
H10 -1.10 -1.49 -0.97
H11 1.39 -1.18 -1.71
H12 1.64 1.36 -1.92
H13 0.76 2.34 0.27
H14 -0.42 2.51 -1.06
H15 -1.68 1.91 0.92
H16 -1.89 0.81 -0.57
H17 0.07 0.29 1.65
H18 -1.52 -0.82 1.49

Forces:
C1 -3.77 5.59 -5.30
C2 -0.94 0.52 -0.23
C3 -2.39 3.23 -5.53
C4 5.64 -2.54 -3.51
C5 -3.32 -4.62 2.48
C6 2.00 0.35 7.03
C7 -9.37 20.48 -14.46
C8 7.13 -22.69 14.28
H9 4.41 -6.40 6.08
H10 2.16 0.37 3.35
H11 -2.07 2.24 1.66
H12 1.66 0.53 -1.76
H13 -1.79 -0.89 -1.80
H14 -2.12 3.39 -2.34
H15 1.09 -1.91 -0.31
H16 0.90 0.25 2.14
H17 -0.71 -0.78 -0.87
H18 1.48 2.88 -0.90

**CC(=O)NC[SiH2]CCO**

Energy above the relaxed shape: 1.31 eV

Positions:
C1 2.18 -0.88 -2.20
C2 1.61 -1.53 -1.06
O3 2.07 -2.55 -0.58
N4 0.40 -0.98 -0.57
C5 -0.21 -1.52 0.55
Si6 -0.51 -0.22 1.92
C7 -1.55 1.27 1.41
C8 -1.07 2.07 0.34
O9 -1.08 1.55 -0.96
H10 3.28 -0.64 -1.96
H11 2.22 -1.52 -3.09
H12 1.68 0.02 -2.47
H13 0.08 -0.13 -1.01
H14 0.41 -2.32 1.02
H15 -1.22 -1.93 0.24
H16 -1.11 -0.89 3.13
H17 0.83 0.26 2.26
H18 -2.61 0.91 1.19
H19 -1.70 1.90 2.37
H20 -1.69 3.06 0.23
H21 -0.10 2.44 0.53
H22 -1.86 1.35 -1.25

Forces:
C1 2.90 0.85 -1.50
C2 -2.68 -1.05 2.19
O3 0.28 0.03 0.09
N4 3.47 0.34 -2.77
C5 -2.66 -0.64 2.02
Si6 -0.11 -0.77 0.07
C7 -2.93 -2.08 3.26
C8 -1.40 5.07 -2.13
O9 8.05 0.53 1.80
H10 -1.51 -0.25 -0.32
H11 -0.11 -0.06 0.36
H12 -0.37 0.82 -0.19
H13 -0.21 -0.07 0.37
H14 -0.37 0.38 -0.65
H15 0.98 -0.08 0.63
H16 0.10 0.30 -0.48
H17 0.37 0.27 0.19
H18 1.20 0.31 0.24
H19 0.45 -0.76 -1.46
H20 0.86 -1.48 0.66
H21 1.13 0.03 -0.04
H22 -7.43 -1.69 -2.35